Calculated positions (bohr) and forces (hartree/bohr, ±0.00018), distorted molecules. Atoms in the order of the SMILES, hydrogens last

CC#CCCC1CCC1

Energy above the relaxed shape: 0.0421 hartree

atom	x (bohr)	y (bohr)	z (bohr)	Fx (hartree/bohr)	Fy (hartree/bohr)	Fz (hartree/bohr)
C1	3.521	2.863	6.266	0.0048	-0.0129	-0.0155
C2	1.684	2.979	4.252	-0.0523	0.0039	-0.0670
C3	0.187	3.146	2.432	0.0529	-0.0133	0.0543
C4	-1.618	3.026	0.310	0.0335	0.0574	0.0201
C5	-0.602	1.779	-2.024	-0.0321	0.0412	-0.0364
C6	-0.179	-0.892	-1.726	0.0051	-0.0546	0.0733
C7	0.393	-2.552	-3.849	0.0687	-0.0491	-0.0506
C8	-1.137	-4.866	-2.851	0.0198	0.0738	0.0499
C9	-2.465	-2.778	-1.159	-0.0089	0.0223	-0.0381
H10	3.082	1.418	7.601	-0.0088	-0.0035	0.0157
H11	5.335	2.304	5.548	0.0106	-0.0012	-0.0088
H12	3.763	4.673	7.046	0.0011	0.0205	0.0192
H13	-3.176	2.195	1.149	-0.0392	-0.0240	0.0036
H14	-2.134	5.074	0.038	0.0013	-0.0203	-0.0082
H15	-2.131	2.155	-3.537	0.0249	-0.0081	0.0156
H16	1.143	2.727	-2.635	-0.0054	-0.0001	0.0004
H17	1.270	-1.220	-0.140	-0.0181	0.0059	-0.0206
H18	-0.385	-1.840	-5.579	-0.0052	0.0031	-0.0121
H19	2.556	-3.021	-4.236	-0.0429	0.0133	0.0048
H20	-2.363	-5.880	-3.935	-0.0256	-0.0284	-0.0355
H21	-0.003	-5.984	-1.608	0.0073	-0.0119	0.0020
H22	-2.955	-3.265	0.715	-0.0055	-0.0016	0.0205
H23	-4.146	-1.961	-2.206	0.0137	-0.0124	0.0134

C#CC(=C)/C=C\C(C)(C)C

Energy above the relaxed shape: 0.0135 hartree

atom	x (bohr)	y (bohr)	z (bohr)	Fx (hartree/bohr)	Fy (hartree/bohr)	Fz (hartree/bohr)
C1	0.117	-6.607	4.200	0.0016	0.0042	-0.0053
C2	0.968	-5.104	2.709	0.0077	0.0010	0.0051
C3	2.037	-3.291	1.007	-0.0716	-0.0101	-0.0309
C4	4.165	-2.134	1.384	0.0535	0.0166	0.0142
C5	0.350	-2.832	-1.364	0.0458	-0.0225	0.0459
C6	-0.723	-0.731	-2.115	-0.0056	-0.0041	-0.0204
C7	-0.981	1.777	-0.995	0.0010	0.0392	0.0214
C8	-3.656	2.726	-1.559	-0.0213	-0.0173	-0.0046
C9	-0.590	1.930	1.898	0.0046	0.0108	-0.0126
C10	0.859	3.647	-2.232	-0.0067	0.0166	0.0223
H11	-0.621	-7.914	5.503	-0.0034	-0.0050	0.0044
H12	5.308	-2.543	3.070	-0.0059	0.0026	-0.0094
H13	4.954	-0.827	0.007	-0.0045	-0.0018	0.0037
H14	0.321	-4.543	-2.430	-0.0075	-0.0056	-0.0134
H15	-1.561	-0.884	-3.965	-0.0064	0.0012	-0.0059
H16	-5.035	1.415	-0.609	0.0092	0.0136	-0.0109
H17	-4.067	2.745	-3.627	0.0035	-0.0031	0.0139
H18	-4.012	4.634	-0.877	0.0040	-0.0002	0.0031
H19	1.378	1.693	2.429	0.0001	0.0009	-0.0004
H20	-1.655	0.491	2.806	-0.0102	-0.0144	0.0105
H21	-1.252	3.761	2.617	0.0023	-0.0038	-0.0043
H22	2.798	3.152	-1.811	0.0047	0.0003	0.0006
H23	0.598	3.688	-4.219	-0.0010	0.0001	-0.0210
H24	0.454	5.605	-1.499	0.0060	-0.0191	-0.0061

CN(C)C[C@](O)(C#N)c1ccc(Cl)cc1

Energy above the relaxed shape: 0.1047 hartree

atom	x (bohr)	y (bohr)	z (bohr)	Fx (hartree/bohr)	Fy (hartree/bohr)	Fz (hartree/bohr)
C1	5.059	2.499	-2.762	-0.0006	-0.0001	0.0004
N2	4.230	1.201	-0.478	-0.0007	0.0009	0.0004
C3	6.162	-0.580	0.359	0.0005	-0.0002	0.0002
C4	1.777	0.014	-0.830	-0.0012	-0.0010	-0.0016
C5	0.173	0.209	1.612	0.0016	-0.0094	0.0011
O6	0.467	2.649	2.596	-0.0036	-0.0017	-0.0005
C7	1.040	-1.686	3.498	-0.0017	-0.0012	-0.0011
N8	1.736	-3.193	4.919	0.0005	0.0004	0.0005
C9	-2.577	-0.283	0.974	0.0250	0.1415	0.0044
C10	-3.850	-2.263	0.613	0.1737	-0.2279	0.0590
C11	-5.968	-3.178	-0.006	-0.1326	0.0036	-0.0407
C12	-7.526	-1.132	-0.514	-0.0296	0.0020	-0.0089
Cl13	-10.617	-1.659	-1.448	-0.0029	0.0018	-0.0007
C14	-6.653	1.330	-0.277	-0.0011	0.0038	-0.0005
C15	-4.170	1.748	0.464	0.0026	0.0318	0.0009
H16	6.837	3.457	-2.385	0.0003	0.0001	0.0001
H17	5.345	1.191	-4.346	0.0001	-0.0002	-0.0003
H18	3.662	3.905	-3.308	0.0001	0.0000	-0.0001
H19	6.529	-2.034	-1.075	0.0000	0.0000	0.0000
H20	5.587	-1.504	2.099	-0.0001	-0.0002	0.0001
H21	7.908	0.445	0.717	-0.0001	-0.0001	-0.0001
H22	0.730	1.070	-2.256	0.0004	0.0000	0.0003
H23	1.904	-1.959	-1.452	-0.0002	0.0003	0.0003
H24	2.191	3.097	2.135	0.0001	-0.0005	-0.0007
H25	-2.281	-4.331	1.185	-0.0391	0.0533	-0.0151
H26	-6.688	-5.080	-0.180	0.0102	-0.0001	0.0031
H27	-7.905	2.895	-0.663	0.0005	-0.0008	0.0001
H28	-3.466	3.649	0.675	-0.0023	0.0038	-0.0007

C=C(C)CC(=O)C[C@H](O)[C@H]1CO1

Energy above the relaxed shape: 0.0193 hartree

atom	x (bohr)	y (bohr)	z (bohr)	Fx (hartree/bohr)	Fy (hartree/bohr)	Fz (hartree/bohr)
C1	5.097	3.171	-0.361	0.1204	-0.0289	-0.0801
C2	3.208	3.623	0.907	-0.1670	0.0415	0.1099
C3	1.408	5.933	0.574	0.0209	-0.0124	-0.0079
C4	2.226	1.917	3.123	0.0139	0.0024	-0.0162
C5	-0.217	0.605	2.412	0.0026	0.0034	-0.0021
O6	-2.251	1.399	3.136	0.0006	-0.0006	0.0004
C7	-0.007	-1.682	0.724	0.0002	-0.0006	0.0005
C8	-2.537	-2.525	-0.343	-0.0005	0.0000	-0.0005
O9	-4.230	-3.262	1.587	-0.0001	-0.0003	0.0000
C10	-2.199	-4.776	-2.035	0.0004	0.0005	0.0004
C11	-3.623	-5.026	-4.376	0.0002	-0.0003	-0.0006
O12	-1.024	-4.248	-4.406	-0.0003	-0.0002	0.0004
H13	6.256	1.528	0.005	0.0022	-0.0002	-0.0022
H14	5.672	4.417	-1.875	0.0024	-0.0010	-0.0013
H15	2.107	7.047	-1.006	-0.0024	0.0032	-0.0006
H16	-0.540	5.382	0.186	0.0024	-0.0037	0.0001
H17	1.359	7.127	2.253	0.0030	-0.0030	0.0008
H18	1.876	2.991	4.848	0.0019	0.0027	-0.0038
H19	3.689	0.510	3.465	-0.0009	-0.0028	0.0029
H20	1.322	-1.267	-0.801	-0.0001	-0.0001	0.0000
H21	0.820	-3.211	1.848	0.0000	0.0002	-0.0002
H22	-3.335	-0.981	-1.471	0.0002	-0.0001	0.0001
H23	-4.458	-1.789	2.633	0.0002	0.0002	0.0000
H24	-1.527	-6.473	-1.101	0.0000	-0.0002	-0.0001
H25	-3.967	-6.884	-5.156	0.0000	0.0002	0.0001
H26	-4.960	-3.564	-4.881	-0.0001	0.0001	0.0000

C=C(C)CN(C=O)C[S@](C)=O

Energy above the relaxed shape: 0.0466 hartree

atom	x (bohr)	y (bohr)	z (bohr)	Fx (hartree/bohr)	Fy (hartree/bohr)	Fz (hartree/bohr)
C1	-3.943	2.552	1.537	0.0633	0.0012	0.0186
C2	-1.387	2.880	1.739	-0.0422	0.0123	-0.0490
C3	-0.207	5.145	0.550	0.0224	0.0645	0.0263
C4	0.311	0.847	2.563	0.0064	0.0192	0.0327
N5	1.971	-0.175	0.716	0.0122	0.0047	-0.0091
C6	4.539	0.240	0.838	-0.0031	-0.0494	-0.0640
O7	6.001	-0.673	-0.793	-0.0256	0.0292	0.0443
C8	0.873	-1.418	-1.364	0.0455	-0.0405	-0.0132
S9	0.382	-4.885	-0.586	-0.0431	0.0393	0.0385
C10	-1.129	-5.633	-3.420	0.0506	0.0415	-0.0590
O11	-1.839	-4.605	1.296	0.0330	-0.0135	-0.0168
H12	-5.058	4.067	0.974	-0.0209	0.0204	-0.0121
H13	-4.721	0.893	2.271	-0.0164	-0.0227	0.0075
H14	1.224	4.760	-0.957	-0.0174	-0.0011	0.0079
H15	1.052	6.199	2.119	-0.0251	-0.0212	-0.0311
H16	-1.634	6.727	-0.081	0.0268	-0.0371	0.0085
H17	1.560	1.728	3.967	-0.0032	-0.0073	0.0058
H18	-0.866	-0.550	3.405	-0.0010	-0.0182	0.0091
H19	4.935	1.305	2.487	0.0193	0.0133	0.0157
H20	2.187	-1.415	-2.969	-0.0032	0.0046	0.0033
H21	-0.915	-0.713	-1.830	-0.0286	0.0092	-0.0041
H22	0.398	-5.383	-5.058	-0.0309	-0.0066	0.0329
H23	-1.647	-7.504	-3.393	-0.0152	-0.0427	0.0020
H24	-2.682	-4.369	-3.847	-0.0036	0.0009	0.0053

C=C[C@H](CC)OC(=O)CC(C)(C)C

Energy above the relaxed shape: 0.0173 hartree

atom	x (bohr)	y (bohr)	z (bohr)	Fx (hartree/bohr)	Fy (hartree/bohr)	Fz (hartree/bohr)
C1	0.543	-3.784	-5.026	0.0350	-0.0065	0.0012
C2	-0.958	-3.741	-3.006	0.0087	0.0010	-0.0260
C3	-0.145	-4.125	-0.389	0.0515	-0.0193	0.0047
C4	-1.672	-6.139	0.990	0.0174	0.0229	0.0089
C5	-0.750	-6.560	3.661	0.0048	0.0054	-0.0021
O6	-0.349	-1.812	0.948	-0.0053	0.0275	0.0151
C7	1.574	-0.053	0.788	-0.0057	-0.0254	0.0067
O8	3.510	-0.528	-0.291	0.0055	0.0044	-0.0042
C9	0.988	2.373	2.183	-0.0255	-0.0216	-0.0400
C10	0.317	4.462	0.238	-0.0183	0.0022	0.0215
C11	-1.892	3.616	-1.437	0.0176	-0.0001	-0.0238
C12	2.645	5.183	-1.303	-0.0204	0.0051	-0.0055
C13	-0.628	6.703	1.862	0.0421	0.0137	-0.0171
H14	-0.055	-3.522	-6.983	-0.0035	0.0004	0.0099
H15	2.625	-4.113	-4.757	-0.0231	0.0031	-0.0034
H16	-2.879	-3.347	-3.337	-0.0256	0.0037	0.0014
H17	1.970	-4.690	-0.399	-0.0321	0.0074	0.0003
H18	-1.581	-7.829	-0.094	0.0019	-0.0151	-0.0088
H19	-3.578	-5.540	1.037	-0.0244	0.0064	-0.0015
H20	-0.804	-4.887	4.844	-0.0037	0.0055	-0.0032
H21	-1.882	-7.964	4.571	-0.0046	-0.0116	0.0067
H22	1.198	-7.143	3.620	0.0082	-0.0071	0.0018
H23	2.580	2.848	3.237	0.0279	0.0109	0.0177
H24	-0.596	2.018	3.398	-0.0079	0.0005	0.0071
H25	-2.443	5.183	-2.700	0.0013	-0.0050	0.0063
H26	-3.540	3.007	-0.399	-0.0026	-0.0018	0.0058
H27	-1.267	2.062	-2.697	-0.0060	0.0054	0.0065
H28	3.261	3.620	-2.461	0.0052	-0.0045	0.0001
H29	2.150	6.723	-2.574	-0.0002	0.0025	-0.0010
H30	4.131	5.837	-0.087	0.0096	0.0003	0.0054
H31	0.992	7.274	3.074	-0.0131	-0.0008	-0.0014
H32	-1.002	8.326	0.624	-0.0029	-0.0031	0.0033
H33	-2.246	6.310	2.991	-0.0121	-0.0066	0.0076